**Conformers (computed, gas phase, atoms numbered as in the SMILES, hydrogens last, ±0.1 kcal/mol)**

COCc1cccc(/C=C\P(C)C)c1:

{"conformer": "1", "shape": "C1-O2-C3-C4 -66°; O2-C3-C4-C5 -59°; C7-C8-C9-C10 153°; C9-C10-P11-C12 -61°", "energy_above_the_lowest_kcal_per_mol": 0.00}
{"conformer": "2", "shape": "C1-O2-C3-C4 69°; O2-C3-C4-C5 43°; C7-C8-C9-C10 151°; C9-C10-P11-C12 -58°", "energy_above_the_lowest_kcal_per_mol": 0.25}
{"conformer": "3", "shape": "C1-O2-C3-C4 68°; O2-C3-C4-C5 -133°; C7-C8-C9-C10 31°; C9-C10-P11-C12 160°", "energy_above_the_lowest_kcal_per_mol": 0.45}
{"conformer": "4", "shape": "C1-O2-C3-C4 -67°; O2-C3-C4-C5 -67°; C7-C8-C9-C10 148°; C9-C10-P11-C12 108°", "energy_above_the_lowest_kcal_per_mol": 0.51}
{"conformer": "5", "shape": "C1-O2-C3-C4 -178°; O2-C3-C4-C5 31°; C7-C8-C9-C10 -151°; C9-C10-P11-C12 59°", "energy_above_the_lowest_kcal_per_mol": 0.72}

CN(COc1nnno1)c1cccnn1:

{"conformer": "1", "shape": "C1-N2-C3-O4 92°; N2-C3-O4-C5 -85°; C3-O4-C5-N6 -1°; C1-N2-C10-C11 4°", "energy_above_the_lowest_kcal_per_mol": 0.00}
{"conformer": "2", "shape": "C1-N2-C3-O4 110°; N2-C3-O4-C5 -76°; C3-O4-C5-N6 -6°; C1-N2-C10-C11 -175°", "energy_above_the_lowest_kcal_per_mol": 0.40}
{"conformer": "3", "shape": "C1-N2-C3-O4 75°; N2-C3-O4-C5 176°; C3-O4-C5-N6 4°; C1-N2-C10-C11 15°", "energy_above_the_lowest_kcal_per_mol": 0.53}
{"conformer": "4", "shape": "C1-N2-C3-O4 76°; N2-C3-O4-C5 124°; C3-O4-C5-N6 0°; C1-N2-C10-C11 -170°", "energy_above_the_lowest_kcal_per_mol": 0.62}
{"conformer": "5", "shape": "C1-N2-C3-O4 82°; N2-C3-O4-C5 175°; C3-O4-C5-N6 -1°; C1-N2-C10-C11 -166°", "energy_above_the_lowest_kcal_per_mol": 0.94}

C1CO[C@@H]2[C@H](C1)CN[C@@H]1CCC[C@H]21:

{"conformer": "1", "shape": "differs in other angles", "energy_above_the_lowest_kcal_per_mol": 0.00}
{"conformer": "2", "shape": "differs in other angles", "energy_above_the_lowest_kcal_per_mol": 0.53}
{"conformer": "3", "shape": "differs in other angles", "energy_above_the_lowest_kcal_per_mol": 1.02}
{"conformer": "4", "shape": "differs in other angles", "energy_above_the_lowest_kcal_per_mol": 2.54}
{"conformer": "5", "shape": "differs in other angles", "energy_above_the_lowest_kcal_per_mol": 2.69}

C=Cc1cc(C=O)cc(NC(C)=O)c1:

{"conformer": "1", "shape": "C1-C2-C3-C4 -176°; C4-C5-C6-O7 180°; C8-C9-N10-C11 175°; C9-N10-C11-C12 -176°", "energy_above_the_lowest_kcal_per_mol": 0.00}
{"conformer": "2", "shape": "C1-C2-C3-C4 4°; C4-C5-C6-O7 180°; C8-C9-N10-C11 177°; C9-N10-C11-C12 -177°", "energy_above_the_lowest_kcal_per_mol": 0.17}
{"conformer": "3", "shape": "C1-C2-C3-C4 1°; C4-C5-C6-O7 0°; C8-C9-N10-C11 3°; C9-N10-C11-C12 176°", "energy_above_the_lowest_kcal_per_mol": 0.70}
{"conformer": "4", "shape": "C1-C2-C3-C4 174°; C4-C5-C6-O7 0°; C8-C9-N10-C11 -1°; C9-N10-C11-C12 179°", "energy_above_the_lowest_kcal_per_mol": 0.71}
{"conformer": "5", "shape": "C1-C2-C3-C4 1°; C4-C5-C6-O7 -1°; C8-C9-N10-C11 176°; C9-N10-C11-C12 -176°", "energy_above_the_lowest_kcal_per_mol": 1.02}

CC(=O)N[C@@H]1CCC[C@H]2COCN[C@H]21:

{"conformer": "1", "shape": "C1-C2-N4-C5 176°; C2-N4-C5-C6 -159°; N4 on C5 axial; C10 on C9 equatorial; N13 on C14 axial; C8 on C9 axial; C5 on C14 equatorial", "energy_above_the_lowest_kcal_per_mol": 0.00}
{"conformer": "2", "shape": "C1-C2-N4-C5 179°; C2-N4-C5-C6 -160°; N4 on C5 axial; C10 on C9 equatorial; N13 on C14 axial; C8 on C9 axial; C5 on C14 equatorial", "energy_above_the_lowest_kcal_per_mol": 0.03}
{"conformer": "3", "shape": "C1-C2-N4-C5 177°; C2-N4-C5-C6 -77°; N4 on C5 axial; C10 on C9 equatorial; N13 on C14 axial; C8 on C9 axial; C5 on C14 equatorial", "energy_above_the_lowest_kcal_per_mol": 0.42}
{"conformer": "4", "shape": "C1-C2-N4-C5 10°; C2-N4-C5-C6 -152°; N4 on C5 axial; C10 on C9 equatorial; N13 on C14 axial; C8 on C9 axial; C5 on C14 equatorial", "energy_above_the_lowest_kcal_per_mol": 1.90}
{"conformer": "5", "shape": "C1-C2-N4-C5 -171°; C2-N4-C5-C6 -77°", "energy_above_the_lowest_kcal_per_mol": 4.24}

O=[N+]([O-])c1cc(/C(=N\O)NCc2cc3c([nH]2)CCCCC3)[nH]n1:

{"conformer": "1", "shape": "O1-N2-C4-C5 -1°; C5-C6-C7-N8 168°; C7-N8-O9-H25 -171°; C6-C7-N10-C11 -177°; C7-N10-C11-C12 78°; hydrogen bond N16-H···N8 2.28 Å; hydrogen bond N22-H···O9 2.05 Å", "energy_above_the_lowest_kcal_per_mol": 0.00}
{"conformer": "2", "shape": "O1-N2-C4-C5 -180°; C5-C6-C7-N8 170°; C7-N8-O9-H25 -179°; C6-C7-N10-C11 -174°; C7-N10-C11-C12 177°; hydrogen bond N22-H···O9 2.04 Å", "energy_above_the_lowest_kcal_per_mol": 1.12}
{"conformer": "3", "shape": "O1-N2-C4-C5 -180°; C5-C6-C7-N8 169°; C7-N8-O9-H25 -172°; C6-C7-N10-C11 -176°; C7-N10-C11-C12 78°; hydrogen bond N16-H···N8 2.28 Å; hydrogen bond N22-H···O9 2.04 Å", "energy_above_the_lowest_kcal_per_mol": 1.64}
{"conformer": "4", "shape": "O1-N2-C4-C5 1°; C5-C6-C7-N8 -170°; C7-N8-O9-H25 179°; C6-C7-N10-C11 175°; C7-N10-C11-C12 -178°; hydrogen bond N22-H···O9 2.04 Å", "energy_above_the_lowest_kcal_per_mol": 2.73}
{"conformer": "5", "shape": "O1-N2-C4-C5 -179°; C5-C6-C7-N8 169°; C7-N8-O9-H25 -172°; C6-C7-N10-C11 -177°; C7-N10-C11-C12 78°; hydrogen bond N16-H···N8 2.27 Å; hydrogen bond N22-H···O9 2.04 Å", "energy_above_the_lowest_kcal_per_mol": 3.05}